Relaxed molecules: calculated positions (Å); atoms in the order of the SMILES, hydrogens last

FC(F)(F)O[C@@H]1OCOO1

Angles: F1–C2–F3 107°, F1–C2–F4 109°, F1–C2–O5 112°, F3–C2–F4 109°, F3–C2–O5 113°, F4–C2–O5 108°, C2–O5–C6 115°, O5–C6–O7 107°, O5–C6–O10 112°, O7–C6–O10 107°, C6–O7–C8 105°, O7–C8–O9 105°, C8–O9–O10 99°, C6–O10–O9 101°

13
FC(F)(F)O[C@@H]1OCOO1
F -0.539 1.559 -2.290
C 0.521 0.822 -1.938
F 0.399 -0.348 -2.564
F 1.610 1.423 -2.366
O 0.615 0.687 -0.600
C -0.459 0.003 0.019
O -0.538 0.479 1.309
C -0.133 -0.601 2.135
O 0.616 -1.432 1.292
O -0.232 -1.370 0.108
H -1.379 0.140 -0.544
H -1.013 -1.117 2.520
H 0.529 -0.245 2.918

C=C(C)[C@@H]1CC[C@@H](C(=O)OC)C1=O

Angles: C1–C2–C3 122°, C1–C2–C4 121°, C3–C2–C4 117°, C2–C4–C5 117°, C2–C4–C12 114°, C5–C4–C12 103°, C4–C5–C6 104°, C5–C6–C7 104°, C6–C7–C8 115°, C6–C7–C12 104°, C8–C7–C12 110°, C7–C8–O9 124°, C7–C8–O10 112°, O9–C8–O10 124°, C8–O10–C11 114°, C4–C12–C7 108°, C4–C12–O13 126°, C7–C12–O13 125°

C7 [C@@H]: H24, C8, C12 clockwise seen from C6

27
C=C(C)[C@@H]1CC[C@@H](C(=O)OC)C1=O
C 1.969 -3.018 -0.722
C 1.354 -1.898 -1.106
C 1.730 -1.173 -2.364
C 0.253 -1.305 -0.276
C -1.146 -1.252 -0.898
C -1.881 -0.211 -0.048
C -0.846 0.888 0.167
C -0.986 1.654 1.454
O -1.400 1.184 2.484
O -0.557 2.913 1.324
C -0.557 3.667 2.542
C 0.505 0.143 0.144
O 1.569 0.633 0.408
H 2.761 -3.453 -1.315
H 1.699 -3.522 0.196
H 0.886 -1.102 -3.052
H 2.056 -0.158 -2.135
H 2.541 -1.685 -2.876
H 0.182 -1.856 0.669
H -1.083 -0.914 -1.935
H -1.633 -2.224 -0.893
H -2.790 0.157 -0.518
H -2.146 -0.634 0.922
H -0.817 1.591 -0.667
H -0.174 4.645 2.278
H 0.082 3.187 3.277
H -1.567 3.742 2.939

C=C(CO/C=C\[C@@H]1CO1)C(C)=O

Angles: C1–C2–C3 123°, C1–C2–C10 122°, C3–C2–C10 114°, C2–C3–O4 113°, C3–O4–C5 115°, O4–C5–C6 122°, C5–C6–C7 124°, C6–C7–C8 121°, C6–C7–O9 116°, C8–C7–O9 59°, C7–C8–O9 60°, C7–O9–C8 61°, C2–C10–C11 120°, C2–C10–O12 119°, C11–C10–O12 121°

C5=C6 Z: O4 and C7 on the same side

24
C=C(CO/C=C\[C@@H]1CO1)C(C)=O
C 1.022 0.343 1.154
C 0.626 -0.929 1.262
C -0.567 -1.482 0.532
O -1.189 -0.519 -0.301
C -0.602 -0.356 -1.517
C -0.802 0.735 -2.258
C -1.604 1.883 -1.812
C -2.235 2.789 -2.774
O -1.043 3.182 -2.096
C 1.329 -1.914 2.128
C 2.525 -1.478 2.934
O 0.920 -3.060 2.173
H 1.880 0.709 1.696
H 0.494 1.040 0.521
H -0.274 -2.358 -0.051
H -1.321 -1.809 1.245
H 0.014 -1.181 -1.856
H -0.340 0.784 -3.233
H -2.044 1.804 -0.826
H -2.115 2.593 -3.832
H -3.127 3.332 -2.488
H 3.311 -1.099 2.282
H 2.250 -0.678 3.621
H 2.894 -2.330 3.496